## Effects of one substituent, computed (gas phase, 298.15 K, from a machine-learned potential, ±2 kJ/mol)

### Bond dissociation enthalpy

substituent: molecule | product | bond dissociation enthalpy (kJ/mol)
aminomethyl: COCC(O)(C#N)CCN | COCC(O)(C#N)[CH]CN + [H] | 427
vinyl: C=CCC(O)(C#N)COC | C=C[CH]C(O)(C#N)COC + [H] | 380
dimethylamino: COCC(O)(C#N)CN(C)C | COCC(O)(C#N)[CH]N(C)C + [H] | 388
trimethylsilyl: COCC(O)(C#N)C[Si](C)(C)C | COCC(O)(C#N)[CH][Si](C)(C)C + [H] | 414
cyanomethyl: COCC(O)(C#N)CCC#N | COCC(O)(C#N)[CH]CC#N + [H] | 429
H: COCC(C)(O)C#N | [CH2]C(O)(C#N)COC + [H] | 437

### Hydrolysis of the C(=O)-O bond with O

substituent: molecule | product | reaction enthalpy (kJ/mol)
methylsulfonyl: CS(=O)(=O)C(O)C(=O)OCBr | CS(=O)(=O)C(O)C(=O)O + OCBr | -1
formyl: O=CC(O)C(=O)OCBr | O=CC(O)C(=O)O + OCBr | -7
carboxy: O=C(O)C(O)C(=O)OCBr | O=C(O)C(O)C(=O)O + OCBr | -11
cyano: N#CC(O)C(=O)OCBr | N#CC(O)C(=O)O + OCBr | 1
tert-butyl: CC(C)(C)C(O)C(=O)OCBr | CC(C)(C)C(O)C(=O)O + OCBr | 6
bromo: O=C(OCBr)C(O)Br | O=C(O)C(O)Br + OCBr | 2
vinyl: C=CC(O)C(=O)OCBr | C=CC(O)C(=O)O + OCBr | -2
methoxy: COC(O)C(=O)OCBr | COC(O)C(=O)O + OCBr | -2

### Proton affinity

substituent: molecule | product | proton affinity (kJ/mol)
amino: CC(=O)CNC(=O)OCN | CC(=O)CNC(=[OH+])OCN | 903
cyclopropyl: CC(=O)CNC(=O)OCC1CC1 | CC(=O)CNC(=[OH+])OCC1CC1 | 902
tert-butyl: CC(=O)CNC(=O)OCC(C)(C)C | CC(=O)CNC(=[OH+])OCC(C)(C)C | 902
methylthio: CSCOC(=O)NCC(C)=O | CSCOC(=[OH+])NCC(C)=O | 898
formyl: CC(=O)CNC(=O)OCC=O | CC(=O)CNC(=[OH+])OCC=O | 889
hydroxy: CC(=O)CNC(=O)OCO | CC(=O)CNC(=[OH+])OCO | 878
mercapto: CC(=O)CNC(=O)OCS | CC(=O)CNC(=[OH+])OCS | 880
nitro: CC(=O)CNC(=O)OC[N+](=O)[O-] | CC(=O)CNC(=[OH+])OC[N+](=O)[O-] | 851